Computed conformers (isolated molecules, atoms numbered as in the SMILES, hydrogens last, ±0.4 kJ/mol):

COC(=O)[C@@H]1CCNC[C@@H](CO)[C@@H](Br)C1

{"conformer": "1", "shape": "C1-O2-C3-O4 2°; O2-C3-C5-C6 -160°; C9-C10-C11-O12 -60°; C10-C11-O12-H30 -73°", "energy_above_the_lowest_kj_per_mol": 0.00}
{"conformer": "2", "shape": "C1-O2-C3-O4 1°; O2-C3-C5-C6 69°; C9-C10-C11-O12 58°; C10-C11-O12-H30 176°", "energy_above_the_lowest_kj_per_mol": 1.74}
{"conformer": "3", "shape": "C1-O2-C3-O4 -1°; O2-C3-C5-C6 -74°; C9-C10-C11-O12 175°; C10-C11-O12-H30 -88°", "energy_above_the_lowest_kj_per_mol": 1.76}
{"conformer": "4", "shape": "C1-O2-C3-O4 3°; O2-C3-C5-C6 -155°; C9-C10-C11-O12 61°; C10-C11-O12-H30 -32°; hydrogen bond O12-H···N8 1.96 Å", "energy_above_the_lowest_kj_per_mol": 2.07}
{"conformer": "5", "shape": "C1-O2-C3-O4 0°; O2-C3-C5-C6 53°; C9-C10-C11-O12 -60°; C10-C11-O12-H30 -73°", "energy_above_the_lowest_kj_per_mol": 3.82}

COC(=O)[C@@H]1CCNC[C@@H]1[C@@H](C)c1ccccc1

{"conformer": "1", "shape": "C1-O2-C3-O4 0°; O2-C3-C5-C6 -75°; C9-C10-C11-C12 64°; C10-C11-C13-C14 113°; C3 on C5 axial; C11 on C10 equatorial", "energy_above_the_lowest_kj_per_mol": 0.00}
{"conformer": "2", "shape": "C1-O2-C3-O4 5°; O2-C3-C5-C6 -170°; C9-C10-C11-C12 39°; C10-C11-C13-C14 122°; C3 on C5 equatorial; C11 on C10 axial", "energy_above_the_lowest_kj_per_mol": 1.18}
{"conformer": "3", "shape": "C1-O2-C3-O4 1°; O2-C3-C5-C6 -76°; C9-C10-C11-C12 66°; C10-C11-C13-C14 113°; C3 on C5 axial; C11 on C10 equatorial", "energy_above_the_lowest_kj_per_mol": 2.64}
{"conformer": "4", "shape": "C1-O2-C3-O4 -4°; O2-C3-C5-C6 13°; C9-C10-C11-C12 51°; C10-C11-C13-C14 129°; C3 on C5 equatorial; C11 on C10 axial", "energy_above_the_lowest_kj_per_mol": 6.51}